# Isomers, calculated (gas phase, 298.15 K, ±0.2 kcal/mol)

## C5H7NO

| isomer | ΔH relative to the lowest isomer listed (kcal/mol) |
| --- | --- |
| CC(=O)[C@H](C)C#N | 0.0 |
| CCc1cocn1 | 3.7 |
| OCc1cc[nH]c1 | 5.8 |
| O=C=NCC1CC1 | 14.9 |
| CC=C=CC(N)=O | 16.5 |
| C=CC[C@H](O)C#N | 19.1 |
| C=C/N=C/C=C\O | 22.5 |
| NCCC#CC=O | 44.9 |
| C=C/C=N/[C@H]1CO1 | 46.9 |
| NCC#C[C@H]1CO1 | 68.7 |
| CC#C/C=[N+](/C)[O-] | 78.7 |
| C#CN1CCCO1 | 88.0 |

## C6H9N

| isomer | ΔH relative to the lowest isomer listed (kcal/mol) |
| --- | --- |
| C=C/C=N/C(=C)C | 0.0 |
| C=C/C=N\C(=C)C | 2.6 |

## C8H12O2

| isomer | ΔH relative to the lowest isomer listed (kcal/mol) |
| --- | --- |
| C=CC/C=C/C(=O)CCO | 0.0 |
| C=CC/C=C\C(=O)CCO | 1.8 |

## C4H7NO2S

| isomer | ΔH relative to the lowest isomer listed (kcal/mol) |
| --- | --- |
| CSC/C=C/[N+](=O)[O-] | 0.0 |
| CSC/C=C\[N+](=O)[O-] | 1.7 |

## C16H22N6O

| isomer | ΔH relative to the lowest isomer listed (kcal/mol) |
| --- | --- |
| Nc1cncnc1NCO[C@H]1CCCN[C@@H]1/C=C/c1cc[nH]c1 | 0.0 |
| Nc1cncnc1NCO[C@H]1CCCN[C@@H]1/C=C\c1cc[nH]c1 | 1.1 |
| Nc1cncnc1NCO[C@H]1CCCN[C@H]1/C=C/c1cc[nH]c1 | 4.2 |
| Nc1cncnc1NCO[C@H]1CCCN[C@H]1/C=C\c1cc[nH]c1 | 4.9 |

## C15H16BNO5S

| isomer | ΔH relative to the lowest isomer listed (kcal/mol) |
| --- | --- |
| O=S(=O)(Nc1ccccc1)[C@H]1CO[C@@H](B(O)O)c2ccccc21 | 0.0 |
| O=S(=O)(Nc1ccccc1)[C@H]1CO[C@H](B(O)O)c2ccccc21 | 2.6 |

## C9H9FOS

| isomer | ΔH relative to the lowest isomer listed (kcal/mol) |
| --- | --- |
| O/C(=C\S)Cc1ccc(F)cc1 | 0.0 |
| O/C(=C/S)Cc1ccc(F)cc1 | 4.2 |

## C10H18N2O4S

| isomer | ΔH relative to the lowest isomer listed (kcal/mol) |
| --- | --- |
| CS(=O)(=O)[C@H]1CCN[C@@H](NC(=O)CC=O)CC1 | 0.0 |
| CS(=O)(=O)[C@H]1CCN[C@H](NC(=O)CC=O)CC1 | 2.6 |